Enthalpies of isomers (computed, isolated molecules, 298.15 K):

C6H7FO4 (±0.2 kcal/mol)

| isomer | relative enthalpy (kcal/mol) |
| --- | --- |
| CC(=O)OCOC(=O)/C=C/F | 0.0 |
| CC(=O)OCOC(=O)/C=C\F | 2.8 |

C10H15BN3O3PS (±0.3 kcal/mol)

| isomer | relative enthalpy (kcal/mol) |
| --- | --- |
| C[P@@](CS)[C@@H]1CCc2c(B(O)O)n[nH]c2[C@]1(O)C#N | 0.0 |
| C[P@@](CS)[C@H]1CCc2c(B(O)O)n[nH]c2[C@]1(O)C#N | 0.6 |
| C[P@@](CS)[C@H]1CCc2c(B(O)O)n[nH]c2[C@@]1(O)C#N | 1.0 |
| C[P@@](CS)[C@@H]1CCc2c(B(O)O)n[nH]c2[C@@]1(O)C#N | 1.5 |

C14H14N2O3S2 (±0.9 kcal/mol)

| isomer | relative enthalpy (kcal/mol) |
| --- | --- |
| CNc1ccnc(Oc2cc(S)cc(SC)c2)c1C(=O)O | 0.0 |
| CC(=O)Nc1sccc1/N=C/c1ccccc1S(C)(=O)=O | 14.5 |
| O=S(=O)(c1ncccc1/C=N/O)[C@@H]1CCc2cscc2C1 | 55.1 |
| C=CCSc1c(/C=N/O)ccc2c(S(N)(=O)=O)cccc12 | 55.3 |
| O=S(=O)(c1ccc2ccccc2c1)[C@@H]1CSN(/C=N/O)C1 | 57.6 |